# Heats of reaction (calculated, isolated molecules, 298.15 K, ±0.6 kcal/mol)

| reaction | type | reaction enthalpy (kcal/mol) | Gibbs energy of reaction (kcal/mol) |
| --- | --- | --- | --- |
| CCC(=S)CC(=O)O + methylamine (CN) = CCC(=S)CC(=O)NC + water (O) | condensation of the acid with methylamine | -8.1 | -7.1 |
| CCC(=S)CC(=O)O + chlorine (ClCl) = CC(Cl)C(=S)CC(=O)O + hydrogen chloride (Cl) | chlorination of a saturated carbon | -28.9 | -27.8 |
| CCC(=S)CC(=O)O + chlorine (ClCl) = CCC(=S)C(Cl)C(=O)O + hydrogen chloride (Cl) | chlorination of a saturated carbon | -22.8 | -21.9 |
| CCC(=S)CC(=O)O + methanol (CO) = CCC(=S)CC(=O)OC + water (O) | esterification with methanol | -5.1 | -3.9 |
| CCC(=S)CC(=O)O + methane (C) = propane (CCC) + O=C(O)CC=S | exchange of groups with methane | 8.4 | 6.5 |
| CCC(=S)CC(=O)O = CCC(C)=S + carbon dioxide (O=C=O) | loss of carbon dioxide | -8.1 | -19.0 |
| NC(=O)CC(N)CCl + water (O) = NC(=O)CC(N)CO + hydrogen chloride (Cl) | exchange of chlorine for hydroxyl | 5.3 | 6.4 |
| NC(=O)CC(N)CCl + water (O) = ammonia (N) + NC(CCl)CC(=O)O | hydrolysis of the C(=O)-N bond | 1.6 | 1.6 |
| NC(=O)CC(N)CCl + chlorine (ClCl) = NC(=O)CC(N)C(Cl)Cl + hydrogen chloride (Cl) | chlorination of a saturated carbon | -27.3 | -26.8 |
| NC(=O)CC(N)CCl + methane (C) = CCC(N)=O + NCCCl | exchange of groups with methane | 7.6 | 4.1 |
| NC(=O)CC(N)CCl + methane (C) = chloroethane (CCCl) + NCCC(N)=O | exchange of groups with methane | 5.8 | 3.5 |
| NC(=O)CC(N)CCl = C=C(N)CC(N)=O + hydrogen chloride (Cl) | loss of hydrogen chloride | 9.6 | -1.3 |
| NC(=O)CC(N)CCl + chlorine (ClCl) = NC(=O)CC(N)(Cl)CCl + hydrogen chloride (Cl) | chlorination of a saturated carbon | -33.7 | -32.9 |
| CSCN(C)C(=O)CF + methane (C) = fluoromethane (CF) + CSCN(C)C(C)=O | exchange of groups with methane | 1.2 | -0.5 |
| CSCN(C)C(=O)CF + hydrogen peroxide (OO) = CN(CS(C)=O)C(=O)CF + water (O) | oxidation of the sulfur atom with hydrogen peroxide | -51.6 | -49.5 |
| CSCN(C)C(=O)CF + water (O) = CNCSC + O=C(O)CF | hydrolysis of the C(=O)-N bond | 6.8 | 5.0 |
| CSCN(C)C(=O)CF + methane (C) = CCF + CSCN(C)C=O | exchange of groups with methane | 1.2 | -0.9 |
| CSCN(C)C(=O)CF + chlorine (ClCl) = CSCN(CCl)C(=O)CF + hydrogen chloride (Cl) | chlorination of a saturated carbon | -30.0 | -29.4 |
| CSCN(C)C(=O)CF + chlorine (ClCl) = CSC(Cl)N(C)C(=O)CF + hydrogen chloride (Cl) | chlorination of a saturated carbon | -27.6 | -26.8 |
| c1nc2c(s1)NCN2 + nitric acid (O[N+](=O)[O-]) = O=[N+]([O-])c1nc2c(s1)NCN2 + water (O) | nitration of the aromatic ring with nitric acid | -25.1 | -23.9 |
| c1nc2c(s1)NCN2 + chlorine (ClCl) = Clc1nc2c(s1)NCN2 + hydrogen chloride (Cl) | chlorination of the aromatic ring | -25.3 | -25.0 |
| c1nc2c(s1)NCN2 + chlorine (ClCl) = ClC1Nc2ncsc2N1 + hydrogen chloride (Cl) | chlorination of a saturated carbon | -37.7 | -37.5 |
| N#CCBr + hydrogen chloride (Cl) = N#CCCl + hydrogen bromide (Br) | exchange of bromine for chlorine | 2.8 | 2.8 |
| N#CCBr + methane (C) = hydrogen cyanide (C#N) + bromoethane (CCBr) | exchange of groups with methane | 2.6 | 2.3 |
| N#CCBr + methane (C) = bromomethane (CBr) + acetonitrile (CC#N) | exchange of groups with methane | -3.8 | -4.2 |
| N#CCBr + ammonia (N) = N#CCN + hydrogen bromide (Br) | exchange of bromine for amino | 0.2 | 0.8 |
| N#CCBr + water (O) = NC(=O)CBr | addition of water to the C≡N bond | -22.1 | -11.1 |
| N#CCBr + chlorine (ClCl) = N#CC(Cl)Br + hydrogen chloride (Cl) | chlorination of a saturated carbon | -20.3 | -19.9 |
| C=CC1CCCCCC1 + hydrogen ([H][H]) = CCC1CCCCCC1 | hydrogenation of the C=C bond | -29.7 | -20.7 |
| C=CC1CCCCCC1 + hydrogen chloride (Cl) = ClCCC1CCCCCC1 | addition of hydrogen chloride to the C=C bond | -15.1 | -4.0 |
| C=CC1CCCCCC1 + chlorine (ClCl) = C=CC1CCCCC(Cl)C1 + hydrogen chloride (Cl) | chlorination of a saturated carbon | -32.1 | -31.5 |
| C=CC1CCCCCC1 + methane (C) = ethylene (C=C) + CC1CCCCCC1 | exchange of groups with methane | 4.9 | 4.4 |
| C=CC1CCCCCC1 + water (O) = OCCC1CCCCCC1 | addition of water to the C=C bond | -8.0 | 3.3 |
| C=CC1CCCCCC1 + hydrogen bromide (Br) = BrCCC1CCCCCC1 | addition of hydrogen bromide to the C=C bond | -17.4 | -6.1 |
| C=CC1CCCCCC1 + hydrogen bromide (Br) = CC(Br)C1CCCCCC1 | addition of hydrogen bromide to the C=C bond | -19.7 | -8.5 |
| C=CC1CCCCCC1 + 1,3-butadiene (C=CC=C) = C1=CCC(C2CCCCCC2)CC1 | Diels-Alder reaction with 1,3-butadiene | -38.1 | -22.7 |